Calculated geometry and vibrations (isolated molecules, Å, at the energy minimum)

**C[S@@](=O)COCBr, C3H7BrO2S**

14
C[S@@](=O)COCBr
H -1.18 -1.28 -1.05
O -0.10 -1.75 0.98
H 1.22 1.39 1.99
C 0.86 0.15 -0.60
H 1.54 1.00 -0.56
Br -0.89 -0.42 -3.38
S 1.00 -0.75 0.97
H 0.39 0.19 3.02
H -0.50 0.96 1.67
O -0.44 0.63 -0.83
H -2.29 0.10 -1.39
C 0.47 0.60 2.02
H 1.18 -0.54 -1.39
C -1.28 -0.28 -1.45

Vibrational wavenumbers, cm⁻¹: 48, 76, 128, 165, 217, 274, 305, 346, 436, 515, 610, 660, 701, 894, 950, 958, 968, 1012, 1101, 1138, 1260, 1314, 1319, 1324, 1342, 1456, 1468, 1476, 1511, 3049, 3051, 3125, 3126, 3155, 3168, 3218
Zero-point energy: 65.6 kcal/mol
Entropy at 298.15 K (vibrations below 60 cm^-1 counted as 60): 397.3 J/(mol K)
Rotational constants (GHz): 4.225, 0.562, 0.544

**N#C[C@H]1CC[C@H](c2ccco2)CC1, C11H13NO**

26
N#C[C@H]1CC[C@H](c2ccco2)CC1
C -0.82 1.02 -0.10
O 1.58 0.79 1.69
C -1.55 0.78 -1.41
C -0.21 -0.28 0.45
H -1.02 -0.98 0.67
H 2.94 1.49 3.09
H -0.01 1.74 -0.25
H -0.44 -1.19 3.32
H 1.11 -1.86 -0.21
H 0.20 0.85 -2.65
H -2.40 0.11 -1.25
N -1.89 -0.27 -4.70
C 0.71 -0.92 -0.60
C 0.33 -0.51 3.00
H 0.65 -1.59 -2.65
H -1.50 1.44 0.64
C 1.36 0.08 3.80
H 1.54 -0.05 4.85
C -0.61 0.15 -2.44
C -0.02 -1.16 -1.91
H 1.56 -0.25 -0.76
C 2.08 0.86 2.96
H -1.95 1.72 -1.79
C -1.32 -0.07 -3.71
H -0.83 -1.87 -1.76
C 0.51 -0.05 1.73

Vibrational wavenumbers, cm⁻¹: 48, 52, 84, 144, 154, 230, 253, 263, 352, 355, 441, 467, 480, 536, 551, 610, 701, 747, 761, 802, 817, 818, 877, 885, 901, 914, 945, 957, 982, 1027, 1044, 1062, 1073, 1096, 1116, 1135, 1166, 1182, 1225, 1247, 1263, 1272, 1291, 1318, 1333, 1335, 1337, 1369, 1377, 1403, 1407, 1423, 1490, 1494, 1500, 1508, 1554, 1644, 2290, 3027, 3031, 3034, 3039, 3041, 3046, 3089, 3092, 3096, 3100, 3256, 3267, 3292
Zero-point energy: 138.0 kcal/mol
Entropy at 298.15 K (vibrations below 60 cm^-1 counted as 60): 440.6 J/(mol K)
Rotational constants (GHz): 2.921, 0.358, 0.350

**Cc1ccc([C@@H](CC=O)C[S@](C)=O)cc1, C12H16O2S**

31
Cc1ccc([C@@H](CC=O)C[S@](C)=O)cc1
H -2.86 0.03 -2.09
H 1.73 -1.07 -0.80
H -0.75 3.66 -1.28
C 3.23 -3.28 -0.11
C -2.07 0.57 -1.58
O 2.34 -2.70 2.29
H 0.69 -2.22 0.07
C -0.20 0.55 -0.04
H 0.73 2.45 0.26
S 2.82 -2.00 1.07
H 3.50 -2.83 -1.06
C 1.37 -1.38 0.19
H -2.36 3.53 -3.16
C -0.89 2.60 -1.13
C -1.92 1.93 -1.80
C -1.23 -0.12 -0.71
C -0.02 -0.63 2.17
C -0.04 1.91 -0.26
H 0.56 -1.37 2.73
H 4.07 -3.83 0.30
H -3.72 3.05 -2.15
H 1.51 0.50 1.21
C -0.32 0.50 3.10
C -2.86 2.68 -2.71
H -1.38 -1.18 -0.56
H -0.96 0.25 3.96
H 2.37 -3.94 -0.22
O 0.12 1.62 2.98
C 0.72 -0.19 0.91
H -3.23 2.03 -3.50
H -0.96 -1.13 1.92

Vibrational wavenumbers, cm⁻¹: 18, 29, 34, 50, 64, 88, 138, 149, 180, 194, 210, 215, 251, 271, 343, 356, 368, 387, 412, 477, 523, 538, 650, 682, 700, 703, 711, 750, 796, 831, 837, 852, 858, 939, 953, 961, 966, 984, 1007, 1038, 1043, 1054, 1065, 1096, 1115, 1132, 1182, 1205, 1221, 1231, 1247, 1253, 1316, 1328, 1335, 1340, 1382, 1396, 1418, 1419, 1442, 1449, 1456, 1461, 1474, 1497, 1502, 1555, 1623, 1665, 1776, 2932, 3023, 3030, 3039, 3043, 3052, 3066, 3098, 3105, 3128, 3149, 3158, 3160, 3171, 3179, 3192
Zero-point energy: 159.7 kcal/mol
Entropy at 298.15 K (vibrations below 60 cm^-1 counted as 60): 543.8 J/(mol K)
Rotational constants (GHz): 0.905, 0.283, 0.238